Vibrations, calculated (isolated molecules, harmonic)

COCC(=O)/C=C\OC(F)(F)F, C6H7F3O3:

Frequencies (harmonic, cm-1): 22, 38, 73, 94, 106, 141, 180, 195, 263, 320, 342, 417, 439, 448, 569, 587, 598, 627, 659, 766, 786, 834, 914, 956, 976, 1026, 1069, 1174, 1182, 1224, 1227, 1248, 1253, 1282, 1326, 1326, 1406, 1442, 1455, 1484, 1497, 1523, 1705, 1746, 2990, 3007, 3090, 3094, 3151, 3204, 3223
Zero-point energy: 351.1 kJ/mol
Entropy at 298.15 K (vibrations below 60 cm^-1 counted as 60): 462.6 J/(mol K)
Rotational constants (GHz): 1.798, 0.430, 0.378

COCC(=O)/C=C/c1ccccc1, C11H12O2:

Frequencies (harmonic, cm-1): 21, 44, 65, 80, 87, 122, 173, 231, 241, 273, 308, 408, 421, 483, 507, 563, 590, 626, 656, 700, 762, 840, 853, 869, 928, 936, 990, 1006, 1017, 1019, 1025, 1029, 1049, 1101, 1148, 1174, 1188, 1197, 1206, 1228, 1240, 1261, 1315, 1332, 1354, 1365, 1397, 1476, 1484, 1496, 1501, 1518, 1533, 1625, 1649, 1660, 1744, 2993, 3002, 3034, 3060, 3147, 3155, 3178, 3185, 3193, 3202, 3210, 3224
Zero-point energy: 536.5 kJ/mol
Entropy at 298.15 K (vibrations below 60 cm^-1 counted as 60): 475.8 J/(mol K)
Rotational constants (GHz): 1.820, 0.324, 0.276

COC/C=C/C(=O)CCN, C7H13NO2:

Frequencies (harmonic, cm-1): 40, 50, 81, 85, 142, 151, 201, 223, 250, 286, 293, 318, 384, 465, 545, 595, 696, 782, 869, 884, 912, 924, 973, 999, 1049, 1053, 1070, 1107, 1124, 1175, 1188, 1202, 1228, 1240, 1271, 1304, 1324, 1354, 1404, 1423, 1432, 1446, 1480, 1501, 1501, 1508, 1520, 1657, 1695, 1751, 2963, 2986, 2998, 3006, 3028, 3055, 3074, 3085, 3148, 3167, 3199, 3508, 3593
Zero-point energy: 520.2 kJ/mol
Entropy at 298.15 K (vibrations below 60 cm^-1 counted as 60): 452.6 J/(mol K)
Rotational constants (GHz): 4.108, 0.443, 0.417